Electron affinities of radicals, calculated (isolated molecules, 298.15 K, from a machine-learned potential, ±0.6 kcal/mol):

radical,anion,electron affinity (kcal/mol)
COC(=O)[CH]OC(=O)C(N)C#N,COC(=O)[CH-]OC(=O)C(N)C#N,51.7
COC(=O)COC(=O)[C](N)C#N,COC(=O)COC(=O)[C-](N)C#N,51.1
COC(=O)COC(=O)C([NH])C#N,COC(=O)COC(=O)C([NH-])C#N,47.2
COC(=O)[CH]OC(=O)C(N)C(=O)O,COC(=O)[CH-]OC(=O)C(N)C(=O)O,62.3
COC(=O)COC(=O)[C](N)C(=O)O,COC(=O)COC(=O)[C-](N)C(=O)O,45.2
COC(=O)COC(=O)C(N)C([O])=O,COC(=O)COC(=O)C(N)C(=O)[O-],92.4
COC(=O)[CH]OC(=O)C(N)C(C)(C)C,COC(=O)[CH-]OC(=O)C(N)C(C)(C)C,44.1
COC(=O)COC(=O)[C](N)C(C)(C)C,COC(=O)COC(=O)[C-](N)C(C)(C)C,27.4
COC(=O)COC(=O)C([NH])C(C)(C)C,COC(=O)COC(=O)C([NH-])C(C)(C)C,34.1
COC(=O)[CH]OC(=O)C(N)C(C)C,COC(=O)[CH-]OC(=O)C(N)C(C)C,43.4
COC(=O)COC(=O)[C](N)C(C)C,COC(=O)COC(=O)[C-](N)C(C)C,26.1
COC(=O)COC(=O)C([NH])C(C)C,COC(=O)COC(=O)C([NH-])C(C)C,29.9
COC(=O)[CH]OC(=O)C(N)C(F)(F)F,COC(=O)[CH-]OC(=O)C(N)C(F)(F)F,48.7
COC(=O)COC(=O)[C](N)C(F)(F)F,COC(=O)COC(=O)[C-](N)C(F)(F)F,45.4
COC(=O)COC(=O)C([NH])C(F)(F)F,COC(=O)COC(=O)C([NH-])C(F)(F)F,45.7
COC(=O)[CH]OC(=O)C(N)C(N)=O,COC(=O)[CH-]OC(=O)C(N)C(N)=O,58.0
COC(=O)COC(=O)[C](N)C(N)=O,COC(=O)COC(=O)[C-](N)C(N)=O,41.6
COC(=O)COC(=O)C([NH])C(N)=O,COC(=O)COC(=O)C([NH-])C(N)=O,44.0
COC(=O)COC(=O)C(N)C([NH])=O,COC(=O)COC(=O)C(N)C([NH-])=O,77.5
COC(=O)[CH]OC(=O)C(N)C=O,COC(=O)[CH-]OC(=O)C(N)C=O,49.3
COC(=O)COC(=O)[C](N)C=O,COC(=O)COC(=O)[C-](N)C=O,47.9
COC(=O)COC(=O)C([NH])C=O,COC(=O)COC(=O)C([NH-])C=O,45.4
COC(=O)[CH]OC(=O)C(N)CN,COC(=O)[CH-]OC(=O)C(N)CN,46.8
COC(=O)COC(=O)[C](N)CN,COC(=O)COC(=O)[C-](N)CN,28.6
COC(=O)COC(=O)C([NH])CN,COC(=O)COC(=O)C([NH-])CN,33.6
COC(=O)COC(=O)C(N)C[NH],COC(=O)COC(=O)C(N)C[NH-],28.7